Distorted molecules: calculated positions (Å), displacements from the relaxed shape (Å), forces (eV/Å, ±0.009) and work on the way back, half of force times distance (eV); atoms in the order of the SMILES, hydrogens last

## CO[C@H]1CCC=C[C@@H]1c1ccncc1

29
positions, displacements, forces, work
C 2.74 -0.48 -1.08 0.03 0.03 0.03 0.36 -0.72 -1.75 0.03
O 1.43 -0.98 -0.85 0.02 0.02 0.03 1.44 -0.27 -0.08 -0.01
C 0.48 0.01 -0.93 0.06 0.00 0.03 -2.81 -0.86 -2.44 0.12
C 0.03 0.26 -2.45 0.03 -0.02 -0.05 0.97 1.86 2.67 0.07
C -0.93 1.40 -2.50 0.09 -0.02 -0.04 -3.58 0.94 1.69 0.20
C -2.15 1.24 -1.35 -0.06 0.01 0.08 5.24 0.77 -5.23 0.36
C -1.97 0.38 -0.44 0.02 0.01 -0.03 -1.79 -2.38 5.37 0.11
C -0.78 -0.48 -0.17 0.00 0.00 -0.03 1.35 0.28 1.09 0.02
C -0.33 -0.49 1.34 0.09 0.02 0.02 -1.25 -0.73 -0.80 0.07
C -0.49 0.63 2.18 0.04 0.02 0.05 -1.26 -0.46 -4.07 0.13
C -0.25 0.56 3.46 -0.11 0.02 -0.01 3.53 -2.40 4.02 0.24
N 0.40 -0.53 4.08 0.06 0.04 0.04 -1.43 -2.14 -1.96 0.12
C 0.45 -1.70 3.31 0.01 -0.05 0.06 -1.06 5.02 -1.60 0.18
C 0.10 -1.67 1.90 0.02 0.00 -0.01 0.60 -0.77 2.28 0.01
H 2.92 -0.07 -2.12 0.09 0.02 -0.01 -0.67 -0.30 1.04 0.04
H 2.97 0.32 -0.38 -0.01 0.06 -0.01 0.33 -0.24 0.32 0.01
H 3.41 -1.37 -1.07 0.02 -0.02 -0.08 -0.34 0.85 0.65 0.04
H 0.82 0.93 -0.51 0.02 -0.01 0.00 0.33 0.91 0.45 0.00
H 0.88 0.59 -3.00 0.00 0.06 0.00 0.75 -0.49 -0.70 0.01
H -0.43 -0.62 -2.79 0.00 0.01 0.01 -0.38 -1.52 -0.77 0.01
H -0.50 2.39 -2.28 0.02 0.01 0.01 0.18 -0.48 -0.32 0.00
H -1.49 1.47 -3.46 -0.03 0.00 -0.01 0.61 -0.01 0.34 0.01
H -2.95 1.82 -1.51 0.05 0.01 0.03 -2.80 1.85 -0.24 0.06
H -2.82 0.33 0.34 -0.01 0.05 0.05 1.41 -0.31 -1.12 0.04
H -1.04 -1.53 -0.45 -0.06 -0.03 0.01 0.50 0.55 0.10 0.02
H -0.91 1.51 1.75 0.01 -0.03 0.01 -0.17 0.61 -0.17 0.01
H -0.23 1.36 4.13 0.00 -0.04 0.02 -0.60 1.22 0.53 0.02
H 0.82 -2.57 3.75 -0.02 -0.03 0.02 0.68 -1.32 0.87 -0.02
H 0.18 -2.62 1.37 -0.03 -0.05 0.04 -0.13 0.55 -0.17 0.02

Sum of the work: 1.94 eV. Energy above the relaxed shape: 2.02 eV

## CCC(=O)/C=C\[C@H](O)CO

22
positions, displacements, forces, work
C -1.62 -0.80 -3.23 0.00 0.00 0.00 -0.02 -0.02 -0.13 0.00
C -1.26 -1.44 -1.90 0.00 0.00 0.00 0.42 0.91 -0.13 0.00
C -0.41 -0.57 -1.02 0.00 0.00 0.00 2.13 5.63 -1.31 0.00
O 0.06 0.87 -1.49 0.11 0.33 -0.11 -2.61 -7.75 2.41 1.55
C -0.05 -1.13 0.30 0.00 0.00 0.00 -0.05 0.94 -1.22 0.00
C 0.40 -0.42 1.34 0.00 0.00 0.00 0.19 0.30 0.27 0.00
C 0.60 1.08 1.37 0.00 0.00 0.00 0.19 0.08 -0.06 0.00
O 1.69 1.47 0.54 0.00 0.00 0.00 0.11 -0.10 0.50 0.00
C 0.96 1.55 2.76 0.00 0.00 0.00 -0.03 -0.04 0.02 0.00
O 2.17 0.97 3.20 0.00 0.00 0.00 -0.04 -0.03 0.04 0.00
H -2.21 -1.48 -3.83 0.00 0.00 0.00 -0.02 -0.03 0.00 0.00
H -2.18 0.12 -3.08 0.00 0.00 0.00 0.01 0.00 0.03 0.00
H -0.71 -0.54 -3.78 0.00 0.00 0.00 -0.02 -0.01 0.05 0.00
H -0.72 -2.38 -2.04 0.00 0.00 0.00 0.08 0.04 0.03 0.00
H -2.16 -1.71 -1.34 0.00 0.00 0.00 0.01 0.07 0.07 0.00
H -0.19 -2.20 0.42 0.00 0.00 0.00 -0.07 0.01 -0.14 0.00
H 0.64 -0.95 2.26 0.00 0.00 0.00 -0.02 -0.02 0.02 0.00
H -0.32 1.57 1.04 0.00 0.00 0.00 -0.05 -0.01 -0.06 0.00
H 1.40 1.29 -0.36 0.00 0.00 0.00 -0.23 0.01 -0.32 0.00
H 1.02 2.64 2.76 0.00 0.00 0.00 0.00 0.00 -0.01 0.00
H 0.18 1.25 3.47 0.00 0.00 0.00 0.01 0.00 0.01 0.00
H 2.81 1.13 2.50 0.00 0.00 0.00 0.03 0.02 -0.05 0.00

Sum of the work: 1.55 eV. Energy above the relaxed shape: 2.35 eV

## CC/C=C/C=C\C=C/P(C)C

28
positions, displacements, forces, work
C -2.88 4.10 1.66 -0.01 0.00 -0.02 2.06 0.24 1.02 0.02
C -1.96 3.96 0.45 -0.01 0.00 -0.02 1.28 -0.16 1.30 0.02
C -2.04 2.61 -0.17 0.02 -0.01 0.00 -1.36 -0.02 -0.46 0.01
C -1.06 1.73 -0.27 0.00 0.00 -0.02 0.31 -0.55 0.32 0.00
C -1.22 0.39 -0.83 -0.01 -0.03 0.03 -1.25 1.39 -0.19 0.02
C -0.27 -0.53 -0.94 -0.01 0.00 0.03 0.78 -1.48 -0.64 0.01
C 1.14 -0.41 -0.55 0.02 -0.01 -0.01 -1.37 0.78 0.09 0.02
C 2.00 -1.42 -0.54 -0.01 -0.01 -0.01 1.09 -0.61 -0.13 0.00
P 1.64 -3.15 -1.04 0.00 -0.03 -0.02 -0.68 0.58 0.68 0.02
C 1.07 -3.75 0.63 -0.03 0.03 0.01 1.31 -1.59 -0.28 0.04
C 3.34 -3.80 -1.06 -0.01 -0.02 -0.01 0.39 0.49 1.82 0.02
H -3.86 3.89 1.42 0.05 -0.02 0.02 -2.24 -0.36 -0.66 0.06
H -2.59 3.37 2.42 0.01 0.00 -0.03 0.03 0.14 0.02 0.00
H -2.83 5.10 2.11 -0.02 0.01 0.00 0.08 -0.32 -0.25 0.00
H -0.91 4.14 0.77 0.01 0.00 0.01 -0.77 0.01 -0.31 0.01
H -2.23 4.72 -0.24 -0.02 -0.01 0.02 -0.13 0.70 -0.90 0.01
H -3.02 2.33 -0.56 0.01 -0.01 0.01 0.22 0.10 0.05 0.00
H -0.12 2.00 0.18 -0.03 0.00 0.03 0.42 -0.06 -0.05 0.01
H -2.23 0.19 -1.25 -0.03 0.00 -0.01 0.71 -0.01 0.36 0.01
H -0.57 -1.47 -1.44 -0.04 0.00 -0.01 0.30 0.34 0.34 0.01
H 1.45 0.58 -0.21 0.00 0.01 -0.02 0.11 -0.22 -0.04 0.00
H 3.01 -1.19 -0.21 -0.01 0.01 -0.02 -0.19 -0.18 -0.10 0.00
H 0.13 -3.33 0.91 -0.01 0.00 0.03 -0.58 0.28 0.04 0.00
H 1.82 -3.58 1.41 0.00 -0.03 0.00 -0.25 0.23 -0.29 0.00
H 0.98 -4.87 0.55 0.02 -0.01 0.00 -0.21 0.90 0.06 0.01
H 3.31 -4.86 -1.17 0.00 0.00 0.00 0.04 -0.60 -0.07 0.00
H 3.92 -3.53 -0.13 0.02 0.01 0.00 -0.62 -0.31 -0.90 0.01
H 3.85 -3.37 -1.89 -0.04 0.00 0.01 0.51 0.30 -0.80 0.01

Sum of the work: 0.32 eV. Energy above the relaxed shape: 0.32 eV

## N#CC/C=C/C=C/C=C\C(=O)O

21
positions, displacements, forces, work
N 4.54 3.59 -0.18 0.01 -0.07 0.04 3.10 4.46 -3.63 0.21
C 4.00 2.84 0.42 0.00 -0.01 0.00 -3.49 -5.30 4.57 -0.03
C 3.32 1.78 1.29 0.00 -0.06 0.07 -0.69 3.23 -2.15 0.17
C 1.87 1.76 0.96 0.03 -0.04 0.02 -1.54 3.01 0.20 0.08
C 1.21 0.73 0.48 0.00 0.03 -0.03 0.55 -3.31 -0.45 0.04
C -0.21 0.59 0.22 0.01 -0.07 -0.04 1.97 9.14 2.22 0.35
C -0.79 -0.44 -0.15 0.07 0.00 0.02 -5.67 -5.39 -2.08 0.22
C -2.31 -0.45 -0.39 -0.02 -0.03 0.03 3.21 2.10 0.66 0.05
C -3.02 -1.45 -0.86 0.04 0.00 -0.03 -2.78 -1.86 -0.19 0.05
C -2.64 -2.86 -1.09 -0.07 -0.05 0.02 6.57 3.01 0.70 0.30
O -1.45 -3.23 -1.03 -0.01 -0.01 -0.04 -1.40 0.21 0.40 0.00
O -3.53 -3.61 -1.53 0.06 -0.01 0.00 -3.97 -3.39 -1.32 0.10
H 3.45 2.07 2.29 -0.05 0.00 0.02 0.42 0.20 1.42 0.00
H 3.79 0.91 1.05 0.02 0.04 0.03 1.09 -2.40 -0.23 0.04
H 1.27 2.75 1.04 -0.02 0.03 -0.05 1.24 -1.61 0.13 0.04
H 1.77 -0.23 0.33 0.01 -0.02 -0.02 -0.39 0.92 0.16 0.01
H -0.78 1.67 0.36 -0.01 0.09 -0.05 1.07 -2.89 -0.31 0.13
H -0.34 -1.39 -0.33 -0.01 -0.02 0.00 0.52 -0.38 0.01 0.00
H -2.76 0.54 -0.20 0.02 0.01 0.05 0.00 -0.71 -0.17 0.01
H -4.10 -1.31 -0.99 0.02 -0.02 -0.01 0.35 0.21 0.00 0.00
H -3.16 -4.51 -1.65 0.04 -0.04 0.03 -0.14 0.74 0.04 0.02

Sum of the work: 1.80 eV. Energy above the relaxed shape: 1.72 eV

## C[S@](=O)/C=C/[C@H]1CO1

16
positions, displacements, forces, work
C -0.54 -2.59 1.22 -0.16 0.06 -0.04 12.66 -1.55 0.43 1.07
S -1.39 -1.39 0.84 0.12 -0.04 0.06 -6.57 6.73 -0.10 0.53
O -2.01 -1.75 -0.42 0.07 -0.01 0.11 -1.08 -0.17 -2.19 0.16
C -0.30 -0.10 0.60 -0.03 0.03 0.13 1.04 -0.35 -6.55 0.45
C -0.03 0.18 -0.78 0.09 -0.17 -0.02 0.52 2.82 2.51 0.24
C 0.96 1.43 -1.22 0.12 0.01 -0.12 -13.28 -0.52 17.13 1.83
C 0.72 2.80 -0.60 0.08 0.00 0.05 0.57 -2.19 -2.69 0.04
O 1.66 1.90 -0.13 0.05 -0.05 -0.11 1.71 0.43 1.52 0.05
H 0.25 -2.23 1.98 0.06 0.11 -0.16 -1.38 -0.73 -0.27 0.06
H 0.23 -2.95 0.44 -0.05 -0.09 0.02 -1.36 0.71 0.43 -0.01
H -1.00 -3.37 1.49 -0.02 0.16 -0.01 -3.68 -5.41 2.36 0.41
H 0.39 0.15 1.30 0.08 -0.08 -0.02 1.57 1.00 2.29 0.00
H -0.76 -0.16 -1.49 -0.02 -0.11 0.06 0.01 -0.40 -0.40 -0.01
H 1.44 1.34 -1.91 0.03 0.07 0.10 10.00 -1.84 -15.46 0.69
H -0.13 3.03 -0.04 0.10 0.01 0.00 -1.45 0.03 1.14 0.07
H 1.04 3.50 -1.31 -0.01 -0.11 -0.08 0.71 1.46 -0.15 0.08

Sum of the work: 5.66 eV. Energy above the relaxed shape: 4.99 eV